**Computed bond lengths and angles (isolated molecules, atoms numbered as in the SMILES, hydrogens last)**

NCC/N=C/Oc1ccccc1:

{"bond": "N1-C2", "length_angstrom": 1.460}
{"bond": "C2-C3", "length_angstrom": 1.517}
{"bond": "C3-N4", "length_angstrom": 1.453}
{"bond": "N4=C5", "length_angstrom": 1.258}
{"bond": "C5-O6", "length_angstrom": 1.354}
{"bond": "O6-C7", "length_angstrom": 1.392}
{"bond": "C7:C8", "length_angstrom": 1.386}
{"bond": "C8:C9", "length_angstrom": 1.389}
{"bond": "C9:C10", "length_angstrom": 1.392}
{"bond": "C10:C11", "length_angstrom": 1.390}
{"bond": "C11:C12", "length_angstrom": 1.391}
{"bond": "C12:C7", "length_angstrom": 1.384}

{"angle": "N1-C2-C3", "value_degrees": 109.5}
{"angle": "C2-C3-N4", "value_degrees": 109.5}
{"angle": "C3-N4-C5", "value_degrees": 116.3}
{"angle": "N4-C5-O6", "value_degrees": 123.9}
{"angle": "C5-O6-C7", "value_degrees": 116.7}
{"angle": "O6-C7-C8", "value_degrees": 119.8}
{"angle": "O6-C7-C12", "value_degrees": 118.5}
{"angle": "C8-C7-C12", "value_degrees": 121.6}
{"angle": "C7-C8-C9", "value_degrees": 118.9}
{"angle": "C8-C9-C10", "value_degrees": 120.3}
{"angle": "C9-C10-C11", "value_degrees": 119.9}
{"angle": "C10-C11-C12", "value_degrees": 120.2}
{"angle": "C11-C12-C7", "value_degrees": 119.0}

NCC/N=C\Oc1ccccc1:

{"bond": "N1-C2", "length_angstrom": 1.459}
{"bond": "C2-C3", "length_angstrom": 1.513}
{"bond": "C3-N4", "length_angstrom": 1.461}
{"bond": "N4=C5", "length_angstrom": 1.256}
{"bond": "C5-O6", "length_angstrom": 1.368}
{"bond": "O6-C7", "length_angstrom": 1.382}
{"bond": "C7:C8", "length_angstrom": 1.388}
{"bond": "C8:C9", "length_angstrom": 1.389}
{"bond": "C9:C10", "length_angstrom": 1.392}
{"bond": "C10:C11", "length_angstrom": 1.389}
{"bond": "C11:C12", "length_angstrom": 1.392}
{"bond": "C12:C7", "length_angstrom": 1.389}

{"angle": "N1-C2-C3", "value_degrees": 109.1}
{"angle": "C2-C3-N4", "value_degrees": 109.1}
{"angle": "C3-N4-C5", "value_degrees": 117.9}
{"angle": "N4-C5-O6", "value_degrees": 123.3}
{"angle": "C5-O6-C7", "value_degrees": 116.7}
{"angle": "O6-C7-C8", "value_degrees": 117.4}
{"angle": "O6-C7-C12", "value_degrees": 121.4}
{"angle": "C8-C7-C12", "value_degrees": 121.2}
{"angle": "C7-C8-C9", "value_degrees": 119.2}
{"angle": "C8-C9-C10", "value_degrees": 120.4}
{"angle": "C9-C10-C11", "value_degrees": 119.7}
{"angle": "C10-C11-C12", "value_degrees": 120.4}
{"angle": "C11-C12-C7", "value_degrees": 119.1}

O=S(=O)(N[C@H]1CC[C@H]2CCCC[C@H]2C1)c1ccncc1:

{"bond": "O1=S2", "length_angstrom": 1.429}
{"bond": "S2=O3", "length_angstrom": 1.427}
{"bond": "S2-N4", "length_angstrom": 1.624}
{"bond": "N4-C5", "length_angstrom": 1.466}
{"bond": "C5-C6", "length_angstrom": 1.522}
{"bond": "C6-C7", "length_angstrom": 1.526}
{"bond": "C7-C8", "length_angstrom": 1.529}
{"bond": "C8-C9", "length_angstrom": 1.529}
{"bond": "C9-C10", "length_angstrom": 1.525}
{"bond": "C10-C11", "length_angstrom": 1.525}
{"bond": "C11-C12", "length_angstrom": 1.526}
{"bond": "C12-C13", "length_angstrom": 1.530}
{"bond": "C13-C14", "length_angstrom": 1.530}
{"bond": "S2-C15", "length_angstrom": 1.769}
{"bond": "C15:C16", "length_angstrom": 1.385}
{"bond": "C16:C17", "length_angstrom": 1.393}
{"bond": "C17:N18", "length_angstrom": 1.333}
{"bond": "N18:C19", "length_angstrom": 1.338}
{"bond": "C19:C20", "length_angstrom": 1.388}
{"bond": "C14-C5", "length_angstrom": 1.524}
{"bond": "C20:C15", "length_angstrom": 1.389}
{"bond": "C13-C8", "length_angstrom": 1.536}

{"angle": "O1-S2-O3", "value_degrees": 121.6}
{"angle": "O1-S2-N4", "value_degrees": 110.8}
{"angle": "O1-S2-C15", "value_degrees": 106.2}
{"angle": "O3-S2-N4", "value_degrees": 105.9}
{"angle": "O3-S2-C15", "value_degrees": 108.3}
{"angle": "N4-S2-C15", "value_degrees": 102.4}
{"angle": "S2-N4-C5", "value_degrees": 120.8}
{"angle": "N4-C5-C6", "value_degrees": 109.5}
{"angle": "N4-C5-C14", "value_degrees": 112.5}
{"angle": "C6-C5-C14", "value_degrees": 111.1}
{"angle": "C5-C6-C7", "value_degrees": 110.5}
{"angle": "C6-C7-C8", "value_degrees": 112.9}
{"angle": "C7-C8-C9", "value_degrees": 112.6}
{"angle": "C7-C8-C13", "value_degrees": 110.5}

O=S(=O)(N[C@H]1CC[C@@H]2CCCC[C@H]2C1)c1ccncc1:

{"bond": "O1=S2", "length_angstrom": 1.425}
{"bond": "S2=O3", "length_angstrom": 1.425}
{"bond": "S2-N4", "length_angstrom": 1.621}
{"bond": "N4-C5", "length_angstrom": 1.471}
{"bond": "C5-C6", "length_angstrom": 1.522}
{"bond": "C6-C7", "length_angstrom": 1.524}
{"bond": "C7-C8", "length_angstrom": 1.525}
{"bond": "C8-C9", "length_angstrom": 1.525}
{"bond": "C9-C10", "length_angstrom": 1.525}
{"bond": "C10-C11", "length_angstrom": 1.525}
{"bond": "C11-C12", "length_angstrom": 1.524}
{"bond": "C12-C13", "length_angstrom": 1.525}
{"bond": "C13-C14", "length_angstrom": 1.525}
{"bond": "S2-C15", "length_angstrom": 1.772}
{"bond": "C15:C16", "length_angstrom": 1.387}
{"bond": "C16:C17", "length_angstrom": 1.392}
{"bond": "C17:N18", "length_angstrom": 1.334}
{"bond": "N18:C19", "length_angstrom": 1.337}
{"bond": "C19:C20", "length_angstrom": 1.389}
{"bond": "C14-C5", "length_angstrom": 1.521}
{"bond": "C20:C15", "length_angstrom": 1.389}
{"bond": "C13-C8", "length_angstrom": 1.531}

{"angle": "O1-S2-O3", "value_degrees": 122.7}
{"angle": "O1-S2-N4", "value_degrees": 106.4}
{"angle": "O1-S2-C15", "value_degrees": 107.4}
{"angle": "O3-S2-N4", "value_degrees": 107.3}
{"angle": "O3-S2-C15", "value_degrees": 106.5}
{"angle": "N4-S2-C15", "value_degrees": 105.4}
{"angle": "S2-N4-C5", "value_degrees": 120.3}
{"angle": "N4-C5-C6", "value_degrees": 111.0}
{"angle": "N4-C5-C14", "value_degrees": 109.2}
{"angle": "C6-C5-C14", "value_degrees": 111.3}
{"angle": "C5-C6-C7", "value_degrees": 110.4}
{"angle": "C6-C7-C8", "value_degrees": 111.8}
{"angle": "C7-C8-C9", "value_degrees": 112.1}
{"angle": "C7-C8-C13", "value_degrees": 110.6}

O=S(=O)(N[C@H]1CC[C@@H]2CCCC[C@@H]2C1)c1ccncc1:

{"bond": "O1=S2", "length_angstrom": 1.425}
{"bond": "S2=O3", "length_angstrom": 1.426}
{"bond": "S2-N4", "length_angstrom": 1.620}
{"bond": "N4-C5", "length_angstrom": 1.467}
{"bond": "C5-C6", "length_angstrom": 1.524}
{"bond": "C6-C7", "length_angstrom": 1.525}
{"bond": "C7-C8", "length_angstrom": 1.528}
{"bond": "C8-C9", "length_angstrom": 1.530}
{"bond": "C9-C10", "length_angstrom": 1.526}
{"bond": "C10-C11", "length_angstrom": 1.524}
{"bond": "C11-C12", "length_angstrom": 1.525}
{"bond": "C12-C13", "length_angstrom": 1.530}
{"bond": "C13-C14", "length_angstrom": 1.529}
{"bond": "S2-C15", "length_angstrom": 1.772}
{"bond": "C15:C16", "length_angstrom": 1.387}
{"bond": "C16:C17", "length_angstrom": 1.392}
{"bond": "C17:N18", "length_angstrom": 1.334}
{"bond": "N18:C19", "length_angstrom": 1.337}
{"bond": "C19:C20", "length_angstrom": 1.389}
{"bond": "C14-C5", "length_angstrom": 1.524}
{"bond": "C20:C15", "length_angstrom": 1.389}
{"bond": "C13-C8", "length_angstrom": 1.537}

{"angle": "O1-S2-O3", "value_degrees": 122.6}
{"angle": "O1-S2-N4", "value_degrees": 107.6}
{"angle": "O1-S2-C15", "value_degrees": 106.2}
{"angle": "O3-S2-N4", "value_degrees": 106.0}
{"angle": "O3-S2-C15", "value_degrees": 107.5}
{"angle": "N4-S2-C15", "value_degrees": 105.9}
{"angle": "S2-N4-C5", "value_degrees": 121.6}
{"angle": "N4-C5-C6", "value_degrees": 111.8}
{"angle": "N4-C5-C14", "value_degrees": 109.4}
{"angle": "C6-C5-C14", "value_degrees": 110.8}
{"angle": "C5-C6-C7", "value_degrees": 110.7}
{"angle": "C6-C7-C8", "value_degrees": 111.5}
{"angle": "C7-C8-C9", "value_degrees": 112.4}
{"angle": "C7-C8-C13", "value_degrees": 111.4}

C#CC/C=C\C(=C)C=O:

{"bond": "C1#C2", "length_angstrom": 1.205}
{"bond": "C2-C3", "length_angstrom": 1.464}
{"bond": "C3-C4", "length_angstrom": 1.506}
{"bond": "C4=C5", "length_angstrom": 1.338}
{"bond": "C5-C6", "length_angstrom": 1.466}
{"bond": "C6=C7", "length_angstrom": 1.343}
{"bond": "C6-C8", "length_angstrom": 1.482}
{"bond": "C8=O9", "length_angstrom": 1.209}

{"angle": "C1-C2-C3", "value_degrees": 178.3}
{"angle": "C2-C3-C4", "value_degrees": 112.2}
{"angle": "C3-C4-C5", "value_degrees": 126.0}
{"angle": "C4-C5-C6", "value_degrees": 126.6}
{"angle": "C5-C6-C7", "value_degrees": 126.1}
{"angle": "C5-C6-C8", "value_degrees": 117.0}
{"angle": "C7-C6-C8", "value_degrees": 116.8}
{"angle": "C6-C8-O9", "value_degrees": 124.2}